**Calculated conformers (isolated molecules, atoms numbered as in the SMILES, hydrogens last, from a machine-learned potential, ±0.4 kJ/mol)**

**O=CCO[C@@]1(C(F)(F)F)CCCC[C@@H]2[C@@H]([N+](=O)[O-])CCC[C@@H]21**

conformer: shape, ΔE (kJ/mol)
1: O1-C2-C3-O4 171°; C2-C3-O4-C5 175°; C3-O4-C5-C6 62°; O4-C5-C6-F7 158°; C14-C15-N16-O17 -18°; C13 on C14 axial; N16 on C15 axial; C5 on C22 equatorial, 0.0
2: O1-C2-C3-O4 160°; C2-C3-O4-C5 -141°; C3-O4-C5-C6 -72°; O4-C5-C6-F7 -66°; C14-C15-N16-O17 139°; C13 on C14 axial; N16 on C15 axial; C5 on C22 equatorial, 9.4
3: O1-C2-C3-O4 159°; C2-C3-O4-C5 159°; C3-O4-C5-C6 55°; O4-C5-C6-F7 43°; C14-C15-N16-O17 32°, 17.8
4: O1-C2-C3-O4 -174°; C2-C3-O4-C5 -169°; C3-O4-C5-C6 -164°; O4-C5-C6-F7 -47°; C14-C15-N16-O17 -8°; C13 on C14 axial; N16 on C15 axial; C5 on C22 equatorial, 17.8
5: O1-C2-C3-O4 9°; C2-C3-O4-C5 -105°; C3-O4-C5-C6 178°; O4-C5-C6-F7 72°; C14-C15-N16-O17 -5°; C13 on C14 axial; N16 on C15 axial; C5 on C22 equatorial, 19.0

**O=CCO[C@@]1(C(F)(F)F)CCCC[C@@H]2[C@H]([N+](=O)[O-])CCC[C@@H]21**

1: O1-C2-C3-O4 -8°; C2-C3-O4-C5 160°; C3-O4-C5-C6 61°; O4-C5-C6-F7 41°; C14-C15-N16-O17 -114°; C13 on C14 axial; N16 on C15 equatorial; C5 on C22 equatorial, 0.0
2: O1-C2-C3-O4 -4°; C2-C3-O4-C5 117°; C3-O4-C5-C6 -72°; O4-C5-C6-F7 53°; C14-C15-N16-O17 -114°; C13 on C14 axial; N16 on C15 equatorial; C5 on C22 equatorial, 6.4
3: O1-C2-C3-O4 175°; C2-C3-O4-C5 165°; C3-O4-C5-C6 50°; O4-C5-C6-F7 -74°; C14-C15-N16-O17 62°; C13 on C14 axial; N16 on C15 equatorial; C5 on C22 equatorial, 13.0
4: O1-C2-C3-O4 -172°; C2-C3-O4-C5 -165°; C3-O4-C5-C6 66°; O4-C5-C6-F7 -78°; C14-C15-N16-O17 64°; C13 on C14 axial; N16 on C15 equatorial; C5 on C22 equatorial, 14.6
5: O1-C2-C3-O4 6°; C2-C3-O4-C5 -96°; C3-O4-C5-C6 -75°; O4-C5-C6-F7 -40°; C14-C15-N16-O17 -119°; C13 on C14 axial; N16 on C15 equatorial; C5 on C22 equatorial, 15.6